## Conformers (calculated, isolated molecules, atoms numbered as in the SMILES, hydrogens last, from a machine-learned potential, ±0.4 kJ/mol)

### C[S@](=O)[C@H]1CCC=C[C@H]1[SiH3]

conformer: shape, relative energy (kJ/mol)
1: C1-S2-C4-C5 171°, 0.0
2: C1-S2-C4-C5 67°, 1.7
3: C1-S2-C4-C5 -70°, 11.2
4: C1-S2-C4-C5 141°, 13.1
5: C1-S2-C4-C5 -45°, 13.2

### C[S@](=O)[C@H]1CCC=C[C@@H]1[SiH3]

1: C1-S2-C4-C5 -62°, 0.0
2: C1-S2-C4-C5 67°, 1.8
3: C1-S2-C4-C5 -80°, 2.6
4: C1-S2-C4-C5 78°, 6.8

### C[S@](=O)[C@@H]1CCC=C[C@H]1[SiH3]

1: C1-S2-C4-C5 -72°, 0.0
2: C1-S2-C4-C5 -77°, 3.5
3: C1-S2-C4-C5 -156°, 7.3
4: C1-S2-C4-C5 72°, 9.6

### C[S@](=O)[C@@H]1CCC=C[C@@H]1[SiH3]

1: C1-S2-C4-C5 -178°, 0.0
2: C1-S2-C4-C5 -75°, 5.3
3: C1-S2-C4-C5 -67°, 7.4
4: C1-S2-C4-C5 40°, 14.2
5: C1-S2-C4-C5 64°, 20.0